Enthalpies of homolysis of CS(=O)(=O)OCC(F)F (calculated, gas phase, 298.15 K, ±0.5 kcal/mol):

bond: radicals formed, enthalpy of homolysis (kcal/mol)
C-S: methyl radical ([CH3]) + O=[S](=O)OCC(F)F, 79.1
O-S: C[S](=O)=O + [O]CC(F)F, 80.6
C-O: CS([O])(=O)=O + [CH2]C(F)F, 86.5
C-C: [CH2]OS(C)(=O)=O + F[CH]F, 92.9
C-F: CS(=O)(=O)OC[CH]F + fluorine atom ([F]), 119.3
C-H: [CH2]S(=O)(=O)OCC(F)F + hydrogen atom ([H]), 104.9
C-H: CS(=O)(=O)O[CH]C(F)F + hydrogen atom ([H]), 101.5
C-H: CS(=O)(=O)OC[C](F)F + hydrogen atom ([H]), 102.0